# Computed conformers of CC#CC[C@H](CO)CC=O (gas phase, atoms numbered as in the SMILES, hydrogens last, from a machine-learned potential, ±0.4 kJ/mol)

| conformer | shape | energy above the lowest (kJ/mol) |
| --- | --- | --- |
| 1 | C3-C4-C5-C6 -173°; C4-C5-C6-O7 -171°; C5-C6-O7-H19 -43°; C4-C5-C8-C9 -155°; C5-C8-C9-O10 0°; hydrogen bond O7-H···O10 2.14 Å | 0.00 |
| 2 | C3-C4-C5-C6 64°; C4-C5-C6-O7 -75°; C5-C6-O7-H19 56°; C4-C5-C8-C9 -164°; C5-C8-C9-O10 8° | 0.58 |
| 3 | C3-C4-C5-C6 -174°; C4-C5-C6-O7 -62°; C5-C6-O7-H19 -176°; C4-C5-C8-C9 -166°; C5-C8-C9-O10 4° | 1.67 |
| 4 | C3-C4-C5-C6 -173°; C4-C5-C6-O7 63°; C5-C6-O7-H19 73°; C4-C5-C8-C9 -164°; C5-C8-C9-O10 4° | 3.05 |
| 5 | C3-C4-C5-C6 -62°; C4-C5-C6-O7 -64°; C5-C6-O7-H19 175°; C4-C5-C8-C9 -167°; C5-C8-C9-O10 4° | 3.22 |